**Computed acidities (gas phase, 298.15 K, machine-learned potential, ±0.5 kcal/mol)**

CC(=O)NCNC[N+](=O)[O-]

ion formed                   atom  deprotonation enthalpy (kcal/mol)
CC(=O)NCN[CH-][N+](=O)[O-]   C     343.6
CC(=O)[N-]CNC[N+](=O)[O-]    N     350.6
[CH2-]C(=O)NCNC[N+](=O)[O-]  C     369.2

CC(=O)NCNCc1ccccc1

ion formed               atom  deprotonation enthalpy (kcal/mol)
CC(=O)[N-]CNCc1ccccc1    N     357.3
[CH2-]C(=O)NCNCc1ccccc1  C     372.7
CC(=O)NC[N-]Cc1ccccc1    N     375.0